Computed geometry (isolated molecules, Å, at the energy minimum)

**C1CC[C@H]2[C@H]3CCC[C@H]3[C@]2(S[C@@H]2CCSCOC2)SC1, C16H26OS3**

46
C1CC[C@H]2[C@H]3CCC[C@H]3[C@]2(S[C@@H]2CCSCOC2)SC1
S 0.3283 0.4844 0.5741
C 0.1232 2.0306 -2.3867
H 0.0602 -2.2970 -1.9305
H -2.1281 1.7407 -0.5074
H 2.0091 2.5217 -0.5630
C 2.4722 -2.2600 0.3832
C -3.6699 1.6460 0.9757
H -4.7743 -0.3059 3.2505
H 2.4055 -1.3918 1.0395
H 1.9540 1.5702 -3.4595
H -3.4998 0.2383 4.3687
C 1.6256 2.2162 -2.6430
H -0.4442 2.4832 -3.2011
C -2.1965 1.6054 0.5729
C 2.0030 -0.4116 -1.4715
H -0.9306 -0.9316 2.6035
H -0.1521 2.5461 -1.4647
H 3.4868 -2.6518 0.4433
H 1.6312 -4.2452 0.3126
C 0.0927 -2.7218 0.2294
H 3.9413 0.4286 -1.5110
C 0.5112 -1.9259 -1.0110
C 2.0665 -1.8906 -1.0435
H -1.6848 2.4469 1.0447
O -2.9377 -0.6192 2.5619
H 1.9682 -0.4076 -2.5611
C 2.9841 0.6502 -1.0325
H 3.4242 2.6819 -1.5723
C -1.4562 0.3153 0.9209
H -1.8217 -0.5004 0.2930
S -0.5431 0.3478 -2.3193
H -4.1484 2.5015 0.5007
C 0.5097 -0.3514 -1.0307
S -3.9221 1.9017 2.7510
C 2.5319 2.0753 -1.4097
H 1.7345 3.2413 -3.0058
H -0.6204 -3.5074 -0.0152
H 2.5415 -2.5537 -1.7665
H 3.1577 0.6015 0.0443
H 1.3717 -3.4571 1.8644
H -0.3730 -2.0745 0.9678
C -1.6196 -0.1196 2.3762
C 1.4107 -3.2874 0.7889
H -1.4140 0.7097 3.0569
H -4.2051 0.7500 0.6625
C -3.8033 0.1770 3.3195

Rotational constants (GHz): 0.420, 0.190, 0.152

**C1CC[C@H]2[C@H]3CCC[C@@H]3[C@@]2(S[C@H]2CCSCOC2)SC1, C16H26OS3**

46
C1CC[C@H]2[C@H]3CCC[C@@H]3[C@@]2(S[C@H]2CCSCOC2)SC1
C 0.8508 2.7726 1.5167
C -2.4578 -3.1913 -0.3260
H 0.5470 2.1679 -2.6889
H 0.4476 3.7744 1.6837
H 0.4977 -3.4779 -2.1537
H 1.8240 0.9684 -4.2942
C 1.3064 3.0039 3.8626
H -2.1575 1.0672 1.8006
C -1.1521 1.7432 3.5743
H -3.0921 -3.0654 -1.2059
C 0.5371 -1.7972 -0.8795
H -0.5219 -4.0048 0.1384
H -1.2858 -4.6855 -1.2782
C 0.4121 0.1479 -1.7956
H -3.4168 -1.6642 0.8554
C -1.1016 -3.7461 -0.7533
C -0.2397 -0.4566 -0.5151
H 1.5367 -1.3228 -3.7997
H 2.2284 -0.4995 -0.9509
C 2.1413 0.7355 -3.2793
H -2.9432 -3.9388 0.3077
C -1.4738 1.8662 2.0885
H -0.8519 -2.3923 -2.4289
C 1.5068 -0.8809 -1.6783
H -0.4842 0.9054 3.7758
H 1.7172 1.8181 -1.4046
H 1.7858 2.4127 4.6380
H -0.2479 -0.1646 -2.6125
S -2.0389 -0.4501 -0.6084
S 0.4403 0.1258 1.0585
H -1.9945 2.8141 1.9275
H 0.9962 -2.2641 -0.0050
H -2.0704 1.5787 4.1361
C -0.2399 -2.8494 -1.6481
S -0.4476 3.2601 4.2716
H -1.7203 -1.8837 1.2657
C 2.1505 -0.8229 -3.0495
C 1.1573 1.3883 -2.2363
O 1.5338 2.3040 2.6727
H 1.7444 4.0062 3.8452
C -2.4322 -1.8721 0.4368
C -0.2697 1.8069 1.1499
H -0.6062 2.0409 0.1368
H 3.1584 -1.2302 -3.1052
H 3.1439 1.1415 -3.1565
H 1.5826 2.8106 0.7110

Rotational constants (GHz): 0.421, 0.181, 0.143

**C1CC[C@H]2[C@H]3CCC[C@@H]3[C@@]2(S[C@@H]2CCSCOC2)SC1, C16H26OS3**

46
C1CC[C@H]2[C@H]3CCC[C@@H]3[C@@]2(S[C@@H]2CCSCOC2)SC1
H 3.3081 -2.3154 1.2024
O -2.1227 3.4040 -1.4750
H 4.2518 -0.1785 1.5427
C -2.7348 4.3452 -0.6370
H -0.0772 1.8480 -0.4117
H -2.0533 2.8346 1.7075
C 1.3150 -1.4874 1.3949
C 2.7219 -1.7246 1.9068
C -0.4585 4.1196 0.9805
C 1.5316 -0.4273 0.3467
C -0.3496 -3.9511 -1.2559
H -0.4323 2.2833 2.0556
H 2.7841 -2.1975 2.8851
C 0.1130 -0.7438 -0.2132
H -1.7189 -1.4608 -3.3061
H 1.2110 -4.0532 0.2105
H 0.3818 4.0094 0.2948
H -0.6244 -2.5057 0.9754
C 2.2617 0.6598 1.1035
H 2.2159 -0.8402 -0.4027
H -2.0304 -1.7162 -1.5946
H -1.5708 -3.8230 -3.0016
H -1.9871 1.4220 -1.8086
C 0.2801 -2.1758 0.4592
H -1.2233 -4.0744 -0.6082
H -3.2870 5.0568 -1.2497
C -2.1387 2.0833 -0.9588
C -1.2711 -1.8073 -2.3749
C 0.7695 -3.2947 -0.4409
H 3.2900 0.1183 2.9753
S -1.2638 0.0783 0.6306
S 0.0464 -0.6247 -2.0081
H 1.5794 1.1995 1.7613
C -0.7719 -3.2380 -2.5374
H 0.0629 -3.2318 -3.2415
C 3.2432 -0.2381 1.9479
S -1.5855 5.3721 0.3121
H 2.7993 1.3805 0.4896
C -1.0540 1.8036 0.0758
H -0.0776 4.5655 1.8985
H -3.4315 3.8479 0.0401
H 0.7353 -1.0298 2.2014
H 1.5650 -2.9455 -1.1029
C -1.0499 2.7444 1.2839
H -0.0331 -4.9584 -1.5331
H -3.1194 1.8668 -0.5204

Rotational constants (GHz): 0.435, 0.172, 0.135

**O=C(/C=C\[C@H](O)[C@@H]1CO1)c1ccncc1, C11H11NO3**

26
O=C(/C=C\[C@H](O)[C@@H]1CO1)c1ccncc1
C -0.3779 2.2994 -0.3087
H 1.1694 1.7788 -1.7984
H -1.3743 3.8414 -0.8638
C -1.0172 -0.1598 -0.5253
H -2.1721 1.4356 -1.2135
H 2.2898 -2.2006 0.8383
C 1.3477 -2.6801 1.0594
H 0.1802 2.0491 0.5911
N 0.1566 -4.5643 1.9562
O -1.1775 3.4254 -0.0152
H -1.8938 -4.4514 1.9333
C 0.6098 2.6209 -1.4134
C 1.2960 -3.9344 1.6492
H -1.7536 -0.8804 -0.8518
C -0.9818 -3.9325 1.6690
O 1.2316 -0.0193 0.1810
O 0.0828 3.5067 -2.4097
C 0.1526 -2.0350 0.7524
H 2.2084 -4.4628 1.8913
C -1.0396 -2.6800 1.0659
H 2.0965 4.1017 -2.0658
H -1.9990 -2.2233 0.8721
C 1.1515 3.9654 -1.5591
C 0.2016 -0.6723 0.1340
H 0.8631 4.7266 -0.8475
C -1.2510 1.1453 -0.7209

Rotational constants (GHz): 1.973, 0.244, 0.228

**CP(C)/C=C/C=C/C=C/C#N, C9H12NP**

23
CP(C)/C=C/C=C/C=C/C#N
C 0.2150 -0.7899 -0.7993
H 1.0460 0.6954 1.2761
C -0.5749 1.4916 3.6478
H 1.4686 -2.6055 -2.3158
H -0.1204 4.2764 2.5570
H 0.4955 1.3412 3.7959
C 0.0051 0.8706 1.0053
H -1.5593 0.3496 -0.2952
H 0.2558 3.8981 0.8750
C 0.6896 -4.0788 -4.3611
C 0.2259 3.4920 1.8845
C -0.5226 0.1805 -0.0212
C -0.0845 -3.1357 -3.6241
H -0.9300 2.2282 4.3682
H -1.3540 -1.3143 -2.1040
P -0.9567 2.0844 1.9489
H 1.2326 3.1920 2.1794
H 1.2523 -0.9604 -0.5291
H -1.0967 0.5547 3.8345
H -1.1122 -3.0016 -3.9324
C -0.3179 -1.4794 -1.8285
C 0.4341 -2.4414 -2.5934
N 1.3090 -4.8476 -4.9687

Rotational constants (GHz): 4.608, 0.213, 0.211

**CP(C)/C=C/C=C\C=C\C#N, C9H12NP**

23
CP(C)/C=C/C=C\C=C\C#N
H -0.1135 0.7123 0.6202
H -2.5771 -2.9726 -0.8468
H 2.9246 4.0760 -1.1689
C 2.0069 4.9724 0.5465
C -0.9643 -3.3226 1.5143
H -1.6992 -3.8551 2.1176
C -2.9640 -2.2648 -0.1122
C -0.4070 -1.1940 -0.1825
C 0.1738 0.0188 -0.1615
H 1.4112 -0.2914 -1.8986
N 1.8483 5.8525 1.2841
H 2.4913 1.8188 -1.9792
C 1.7762 1.6395 -1.1854
C 1.1590 0.4381 -1.1380
H -0.7187 -3.9300 0.6418
H -0.0681 -3.1828 2.1160
H -3.7538 -2.7485 0.4622
H -0.1253 -1.8989 -0.9644
C 1.5665 2.7268 -0.2590
H -3.3953 -1.4106 -0.6313
P -1.6534 -1.6846 1.0409
C 2.2155 3.9014 -0.3713
H 0.8664 2.5993 0.5554

Rotational constants (GHz): 2.163, 0.270, 0.256